## Enthalpies of homolysis (calculated, isolated molecules, 298.15 K, ±0.5 kcal/mol)

### CC(=O)c1c[nH]cn1

bond	radicals formed	enthalpy of homolysis (kcal/mol)
C-C	methyl radical, [CH3] + O=[C]c1c[nH]cn1	88.0
C-H	[CH2]C(=O)c1c[nH]cn1 + hydrogen atom, [H]	95.8
N-H	CC(=O)C1=C[N]C=N1 + hydrogen atom, [H]	97.9
C-C	acetyl radical, C[C]=O + [c]1c[nH]cn1	105.5
C-H	CC(=O)c1c[nH][c]n1 + hydrogen atom, [H]	117.0
C-H	CC(=O)c1[c][nH]cn1 + hydrogen atom, [H]	121.7

### C#CCC1NC(=O)C1CCl

bond	radicals formed	enthalpy of homolysis (kcal/mol)
C-C	C#C[CH2] + O=C1N[CH]C1CCl	79.7
C-Cl	C#CCC1NC(=O)C1[CH2] + chlorine atom, [Cl]	84.2
C-H	C#C[CH]C1NC(=O)C1CCl + hydrogen atom, [H]	89.9
C-C	C#CCC1[CH]C(=O)N1 + [CH2]Cl	90.2
C-H	C#CCC1NC(=O)C1[CH]Cl + hydrogen atom, [H]	98.1
C-H	C#CC[C]1NC(=O)C1CCl + hydrogen atom, [H]	98.3
C-H	C#CCC1NC(=O)[C]1CCl + hydrogen atom, [H]	98.8
N-H	C#CCC1[N]C(=O)C1CCl + hydrogen atom, [H]	109.6
C-C	[C]#C + [CH2]C1NC(=O)C1CCl	125.1
C-H	[C]#CCC1NC(=O)C1CCl + hydrogen atom, [H]	133.5

### CC(=O)Oc1cc(S(C)=O)[nH]n1

bond	radicals formed	enthalpy of homolysis (kcal/mol)
C-S	CC(=O)Oc1cc([S]=O)[nH]n1 + methyl radical, [CH3]	51.8
C-S	CC(=O)Oc1c[c][nH]n1 + C[S]=O	71.2
C-O	acetyl radical, C[C]=O + CS(=O)c1cc([O])n[nH]1	75.6
C-C	methyl radical, [CH3] + CS(=O)c1cc(O[C]=O)n[nH]1	94.8
C-H	[CH2]C(=O)Oc1cc(S(C)=O)[nH]n1 + hydrogen atom, [H]	98.3
N-H	CC(=O)OC1=N[N]C(S(C)=O)=C1 + hydrogen atom, [H]	102.3
C-H	[CH2]S(=O)c1cc(OC(C)=O)n[nH]1 + hydrogen atom, [H]	103.2
C-O	CC([O])=O + CS(=O)c1c[c]n[nH]1	104.5
C-H	CC(=O)Oc1[c]c(S(C)=O)[nH]n1 + hydrogen atom, [H]	121.3

### O=CCSC[N+](=O)[O-]

bond	radicals formed	enthalpy of homolysis (kcal/mol)
C-N	[CH2]SCC=O + O=[N+][O-]	51.8
C-S	[CH2]C=O + O=[N+]([O-])C[S]	68.2
C-S	O=CC[S] + [CH2][N+](=O)[O-]	72.7
C-C	formyl radical, [CH]=O + [CH2]SC[N+](=O)[O-]	77.2
C-H	O=C[CH]SC[N+](=O)[O-] + hydrogen atom, [H]	85.2
C-H	O=[C]CSC[N+](=O)[O-] + hydrogen atom, [H]	89.1
C-H	O=CCS[CH][N+](=O)[O-] + hydrogen atom, [H]	91.2